Proton affinities (calculated, gas phase, 298.15 K, machine-learned potential, ±1.9 kJ/mol)

**CC(=O)ON=C[SiH3]**

ion formed: atom | proton affinity (kJ/mol)
CC(=O)O[NH+]=C[SiH3]: N | 871.7

**Oc1cnc(S)nc1**

Oc1cnc(S)[nH+]c1: N | 892.6
[OH2+]c1cnc(S)nc1: O | 692.5

**C=CCSSCC(=C)C**

C=CCS[SH+]CC(=C)C: S | 826.3
C=CC[SH+]SCC(=C)C: S | 816.5

**ONC1(F)CNCO1**

ONC1(F)C[NH2+]CO1: N | 883.2
O[NH2+]C1(F)CNCO1: N | 856.6
[OH2+]NC1(F)CNCO1: O | 763.7

**N#CC1CC(=O)N1**

N#CC1CC(=[OH+])N1: O | 806.4
[NH+]#CC1CC(=O)N1: N | 758.3

**C#CN(F)C(=O)O**

C#CN(F)C(O)=[OH+]: O | 777.8
C#CN(F)C(=O)[OH2+]: O | 653.5

**Cc1ncnnc1N**

Cc1nc[nH+]nc1N: N | 928.9
Cc1ncn[nH+]c1N: N | 914.7
Cc1[nH+]cnnc1N: N | 879.8
Cc1ncnnc1[NH3+]: N | 815.0